Conformers of ClC/N=C/C=C\c1cccs1, computed (gas phase, atoms numbered as in the SMILES, hydrogens last, machine-learned potential, ±0.1 kcal/mol)

| conformer | shape | relative energy (kcal/mol) |
| --- | --- | --- |
| 1 | Cl1-C2-N3-C4 -112°; N3-C4-C5-C6 -172°; C5-C6-C7-C8 35° | 0.00 |
| 2 | Cl1-C2-N3-C4 109°; N3-C4-C5-C6 171°; C5-C6-C7-C8 -35° | 0.00 |
| 3 | Cl1-C2-N3-C4 113°; N3-C4-C5-C6 -173°; C5-C6-C7-C8 36° | 0.19 |